## Tautomers (calculated, gas phase, 298.15 K, ±2 kJ/mol)

tautomer A                tautomer B                ΔH (A to B) (kJ/mol)  ΔG (A to B) (kJ/mol)  B at equilibrium (%)
O=C(OCC1CC1)C(O)C(F)(F)F  OC(OCC1CC1)=C(O)C(F)(F)F  112.5                 111.8                 <1
O=C(OCC1CC1)C(O)C(F)(F)F  O=C(C(O)OCC1CC1)C(F)(F)F  93.2                  90.0                  <1